Conformers, computed (isolated molecules, atoms numbered as in the SMILES, hydrogens last, machine-learned potential, ±0.4 kJ/mol)

**CC(=O)/C=C/C=N\CO**

| conformer | shape | energy above the lowest (kJ/mol) |
| --- | --- | --- |
| 1 | C1-C2-C4-C5 179°; C4-C5-C6-N7 178°; C6-N7-C8-O9 165°; N7-C8-O9-H18 31° | 0.00 |
| 2 | C1-C2-C4-C5 1°; C4-C5-C6-N7 -179°; C6-N7-C8-O9 -61°; N7-C8-O9-H18 -65° | 1.71 |
| 3 | C1-C2-C4-C5 179°; C4-C5-C6-N7 -178°; C6-N7-C8-O9 -66°; N7-C8-O9-H18 -63° | 6.23 |
| 4 | C1-C2-C4-C5 0°; C4-C5-C6-N7 -180°; C6-N7-C8-O9 180°; N7-C8-O9-H18 180° | 13.19 |

**CC(=O)/C=C\C=N/CO**

| conformer | shape | energy above the lowest (kJ/mol) |
| --- | --- | --- |
| 1 | C1-C2-C4-C5 168°; C4-C5-C6-N7 178°; C6-N7-C8-O9 176°; N7-C8-O9-H18 14° | 0.00 |
| 2 | C1-C2-C4-C5 -166°; C4-C5-C6-N7 -175°; C6-N7-C8-O9 58°; N7-C8-O9-H18 65° | 4.64 |
| 3 | C1-C2-C4-C5 166°; C4-C5-C6-N7 175°; C6-N7-C8-O9 68°; N7-C8-O9-H18 62° | 4.76 |
| 4 | C1-C2-C4-C5 -11°; C4-C5-C6-N7 172°; C6-N7-C8-O9 -169°; N7-C8-O9-H18 -31° | 6.95 |

**CC(=O)/C=C/C=N/F**

| conformer | shape | energy above the lowest (kJ/mol) |
| --- | --- | --- |
| 1 | C1-C2-C4-C5 0°; C4-C5-C6-N7 180° | 0.00 |
| 2 | C1-C2-C4-C5 -180°; C4-C5-C6-N7 -180° | 2.41 |
| 3 | C1-C2-C4-C5 -177°; C4-C5-C6-N7 -16° | 12.51 |
| 4 | C1-C2-C4-C5 0°; C4-C5-C6-N7 -1° | 15.31 |